## Tautomers (calculated, gas phase, 298.15 K, ±2 kJ/mol)

tautomer A,tautomer B,ΔH (A to B) (kJ/mol),ΔG (A to B) (kJ/mol),B at equilibrium (%)
C=CCC=C(S)c1cccs1,C=CCCC(=S)c1cccs1,-13,-14,>99